# Geometry of CN(c1ccccn1)c1ccccc1C#N, C13H11N3 (computed, isolated molecules, Å, at the energy minimum)

27
CN(c1ccccn1)c1ccccc1C#N
H -0.7940 -3.1916 -2.8555
C 0.2012 0.6238 1.2354
C 0.1715 -0.6287 -0.8349
C -0.1068 -1.9352 -1.2635
N 1.0455 1.1700 2.1081
C 0.5754 2.1304 2.9155
C -0.0634 0.4255 -1.7184
H 2.2300 -1.0387 1.7324
H -1.0435 3.3786 3.5593
H -0.7319 1.0159 -3.6612
H -1.8110 0.5278 0.4382
H 0.1531 1.4340 -1.3957
C -0.5917 -2.1748 -2.5522
N 0.7012 -0.4098 0.4535
N 0.2447 -3.9457 0.3332
C -0.5618 0.1854 -2.9911
H 2.2670 -1.7303 0.1029
C -1.1478 1.0150 1.1369
C -0.7245 2.5972 2.8868
H -1.2037 -1.3009 -4.4076
C 0.0885 -3.0389 -0.3703
H 2.7862 -0.0505 0.3787
H -2.6343 2.3298 1.9208
C -1.6016 2.0144 1.9704
C -0.8233 -1.1153 -3.4142
H 1.2930 2.5410 3.6140
C 2.0818 -0.8285 0.6786

Rotational constants (GHz): 0.967, 0.381, 0.318